Relaxed molecules: calculated positions (Å); atoms in the order of the SMILES, hydrogens last

atom x y z
F1 -1.495 1.079 3.190
C2 -0.239 1.186 2.811
F3 0.111 2.472 2.840
F4 0.533 0.554 3.696
O5 -0.132 0.658 1.575
C6 1.135 0.686 1.019
C7 1.337 0.196 -0.203
C8 0.341 -0.392 -1.062
C9 -0.998 -0.639 -0.967
C10 -1.379 -1.260 -2.195
C11 -0.252 -1.344 -2.942
O12 0.807 -0.823 -2.274
H13 1.914 1.116 1.628
H14 2.345 0.241 -0.588
H15 -1.624 -0.405 -0.126
H16 -2.359 -1.596 -2.481
H17 -0.043 -1.729 -3.923

SMILES: FC(F)(F)O/C=C\c1ccco1


atom x y z
C1 -2.187 0.873 -2.429
C2 -1.645 -0.322 -2.199
O3 -0.782 -0.673 -1.205
C4 -0.487 0.315 -0.219
C5 0.521 1.309 -0.671
C6 1.286 1.169 -1.760
C7 2.281 2.133 -2.103
N8 3.095 2.906 -2.389
Si9 0.133 -0.662 1.309
C10 -1.264 -1.764 1.854
C11 1.618 -1.654 0.787
C12 0.574 0.577 2.632
H13 -1.968 1.749 -1.838
H14 -2.865 0.976 -3.259
H15 -1.856 -1.178 -2.822
H16 -1.408 0.835 0.069
H17 0.661 2.173 -0.030
H18 1.169 0.321 -2.420
H19 -2.143 -1.183 2.137
H20 -0.969 -2.364 2.717
H21 -1.551 -2.443 1.052
H22 1.364 -2.318 -0.040
H23 2.434 -1.007 0.464
H24 1.981 -2.266 1.613
H25 -0.268 1.226 2.873
H26 0.866 0.063 3.550
H27 1.412 1.206 2.329

SMILES: C=CO[C@H](/C=C/C#N)[Si](C)(C)C


atom x y z
C1 0.113 1.678 1.140
C2 0.080 0.333 1.859
C3 1.502 -0.114 2.189
C4 -0.727 0.456 3.148
C5 -0.614 -0.718 0.985
N6 0.044 -0.972 -0.281
C7 -0.380 -0.444 -1.451
O8 -1.386 0.251 -1.536
C9 0.484 -0.753 -2.657
C10 -0.301 -0.626 -3.954
O11 -0.716 0.700 -4.190
H12 -0.894 2.017 0.898
H13 0.675 1.614 0.207
H14 0.591 2.429 1.770
H15 1.502 -1.083 2.694
H16 1.984 0.607 2.849
H17 2.112 -0.192 1.289
H18 -1.752 0.766 2.939
H19 -0.762 -0.494 3.681
H20 -0.278 1.197 3.810
H21 -1.626 -0.390 0.748
H22 -0.681 -1.659 1.535
H23 0.876 -1.533 -0.296
H24 0.915 -1.752 -2.565
H25 1.308 -0.036 -2.672
H26 0.331 -0.914 -4.792
H27 -1.158 -1.306 -3.929
H28 -1.239 0.940 -3.415

SMILES: CC(C)(C)CNC(=O)CCO


atom x y z
N1 2.293 1.926 2.476
C2 2.466 1.429 1.446
C3 2.733 0.830 0.169
N4 1.868 0.217 -0.549
O5 0.633 0.216 0.089
C6 -0.348 -0.429 -0.650
O7 -0.172 -0.924 -1.716
C8 -1.641 -0.380 0.138
N9 -2.761 -1.020 -0.507
H10 3.731 0.887 -0.236
H11 -1.454 -0.837 1.109
H12 -1.868 0.668 0.335
H13 -2.934 -0.593 -1.407
H14 -2.544 -1.989 -0.697

SMILES: N#C/C=N\OC(=O)CN


atom x y z
C1 -0.426 -0.799 2.936
C2 0.399 -0.309 1.796
O3 0.977 0.752 1.736
O4 0.423 -1.187 0.781
C5 0.982 -0.679 -0.451
Si6 2.697 0.136 -0.256
C7 -0.006 0.266 -1.120
S8 -1.705 -0.379 -1.070
C9 -2.375 0.821 -2.225
O10 -2.260 -0.017 0.259
H11 -0.229 -0.197 3.815
H12 -1.470 -0.701 2.637
H13 -0.222 -1.849 3.130
H14 1.087 -1.576 -1.060
H15 3.452 -0.288 -1.460
H16 3.396 -0.387 0.928
H17 2.624 1.604 -0.280
H18 0.271 0.413 -2.165
H19 -0.053 1.232 -0.612
H20 -1.965 0.647 -3.218
H21 -2.141 1.822 -1.868
H22 -3.453 0.671 -2.233

SMILES: CC(=O)O[C@H]([SiH3])C[S@](C)=O


atom x y z
C1 -0.941 -1.674 1.110
N2 -1.103 -0.292 1.532
C3 -0.161 0.533 1.322
C4 1.176 0.255 0.662
C5 1.050 -0.101 -0.797
C6 1.796 -1.135 -1.353
C7 1.668 -1.414 -2.708
N8 0.858 -0.744 -3.530
C9 0.143 0.245 -2.989
C10 0.201 0.602 -1.647
S11 -0.334 2.218 1.790
C12 -1.975 2.193 2.514
H13 0.097 -2.009 1.059
H14 -1.386 -1.802 0.123
H15 -1.481 -2.312 1.805
H16 1.809 1.139 0.764
H17 1.677 -0.555 1.195
H18 2.468 -1.722 -0.741
H19 2.242 -2.217 -3.154
H20 -0.511 0.781 -3.664
H21 -0.410 1.413 -1.274
H22 -2.708 1.888 1.773
H23 -2.174 3.207 2.853
H24 -1.999 1.502 3.350

SMILES: C/N=C(\Cc1ccncc1)SC


atom x y z
C1 0.699 3.393 -1.148
C2 1.413 2.380 -0.661
C3 1.920 1.238 -1.486
C4 1.261 -0.075 -1.112
O5 1.578 -0.358 0.241
C6 0.958 -1.534 0.704
C7 -0.532 -1.390 0.891
C8 -1.394 -2.460 0.686
C9 -2.756 -2.285 0.908
N10 -3.301 -1.132 1.304
C11 -2.463 -0.108 1.493
C12 -1.090 -0.184 1.304
H13 0.453 3.453 -2.201
H14 0.340 4.189 -0.511
H15 1.640 2.346 0.397
H16 2.998 1.129 -1.352
H17 1.734 1.432 -2.543
H18 0.175 0.001 -1.238
H19 1.626 -0.888 -1.749
H20 1.423 -1.759 1.664
H21 1.163 -2.372 0.027
H22 -1.020 -3.419 0.352
H23 -3.443 -3.106 0.754
H24 -2.918 0.821 1.811
H25 -0.462 0.681 1.462

SMILES: C=CCCOCc1ccncc1


atom x y z
C1 0.339 2.953 -0.352
C2 -0.143 1.640 0.243
C3 0.692 0.451 -0.230
C4 0.240 -0.839 0.373
C5 -0.277 -1.859 -0.312
C6 -0.771 -3.103 0.335
F7 -0.069 -4.207 -0.147
H8 0.289 2.927 -1.441
H9 1.373 3.152 -0.073
H10 -0.268 3.792 -0.010
H11 -1.187 1.467 -0.027
H12 -0.108 1.691 1.334
H13 1.738 0.631 0.036
H14 0.649 0.382 -1.319
H15 0.319 -0.925 1.454
H16 -0.363 -1.804 -1.391
H17 -0.632 -3.066 1.415
H18 -1.822 -3.283 0.112

SMILES: CCC/C=C/CF